# Enthalpies of isomers (calculated, gas phase, 298.15 K)

## C7H12O3 (±0.5 kcal/mol)

isomer	ΔH relative to the lowest isomer listed (kcal/mol)
CC(=O)C[C@@H](C)CC(=O)O	0.0
CC(C)C(=O)CC(=O)CO	21.3
C=C(C)C(O)(O)CC(C)=O	22.0
O=C(CCO)OCC1CC1	34.1

## C11H12O (±0.5 kcal/mol)

isomer	ΔH relative to the lowest isomer listed (kcal/mol)
c1cc2c(c3c1CC3)COCC2	0.0
C=Cc1cc(C=C)cc(OC)c1	3.0
CC#Cc1cccc(OCC)c1	10.5
C#Cc1cc(C)ccc1OCC	13.7

## C7H4FNS (±0.5 kcal/mol)

isomer	ΔH relative to the lowest isomer listed (kcal/mol)
Fc1cccc2ncsc12	0.0
C#Cc1cc(S)cc(F)n1	43.4

## C17H21NS (±0.3 kcal/mol)

isomer	ΔH relative to the lowest isomer listed (kcal/mol)
C(#C[C@@]12CCCC[C@H]1CCCSC2)c1cccnc1	0.0
C(#C[C@@]12CCCC[C@@H]1CCCSC2)c1cccnc1	1.1

## C8H16O (±0.19 kcal/mol)

isomer	ΔH relative to the lowest isomer listed (kcal/mol)
CC[C@@H]1CCC[C@H](O)C1	0.0
CC[C@@H]1CCC[C@@H](O)C1	0.5

## C5H9ClO2 (±0.18 kcal/mol)

isomer	ΔH relative to the lowest isomer listed (kcal/mol)
COC[C@@H](O)/C=C/Cl	0.0
COC[C@@H](O)/C=C\Cl	0.0

## C10H17N5O2 (±0.3 kcal/mol)

isomer	ΔH relative to the lowest isomer listed (kcal/mol)
CO[C@@H]1C[C@@H](NC(=O)c2nc[nH]n2)CN(C)C1	0.0
CO[C@@H]1C[C@H](NC(=O)c2nc[nH]n2)CN(C)C1	0.3

## C8H12O4 (±0.5 kcal/mol)

isomer	ΔH relative to the lowest isomer listed (kcal/mol)
CC(C)[C@@H]1C[C@H](C(=O)O)C(=O)O1	0.0
CCC(=O)CCC(=O)CC(=O)O	10.8
CC(=O)OC(=O)CC(=O)C(C)C	13.0
CC(C)(C)C(=O)CC(=O)C(=O)O	16.5
CCC(=O)CCC(=O)C(=O)OC	28.1
CC(=O)CC(=O)CCC(=O)CO	29.4